Interaction energies (calculated, gas phase, molecules kept rigid in the shapes that they have in contact, zero with the same shapes far apart, machine-learned potential, ±0.004 eV)

**C=C[SiH3] and acetaldehyde, CC=O, Si···O**

distance (Å): energy (eV)
- 3.10: -0.068
- 3.30: -0.113
- 3.50: -0.123
- 3.70: -0.117
- 3.90: -0.103
- 4.20: -0.081
- 4.50: -0.061
- 5.00: -0.038
- 5.50: -0.024
- 6.50: -0.011
- 7.50: -0.005
- 9.50: -0.002

**hydroxide, [OH-] and benzonitrile, N#Cc1ccccc1, O···C**

- 2.39: -0.746
- 2.59: -1.003
- 2.79: -1.062
- 2.99: -1.025
- 3.19: -0.946
- 3.49: -0.809
- 3.79: -0.682
- 4.29: -0.517
- 4.79: -0.404
- 5.79: -0.265
- 6.79: -0.181
- 8.79: -0.104

**C#CCC(=O)O and c1cnc[nH]1, H···N**

- 1.31: -0.203
- 1.51: -0.613
- 1.71: -0.700
- 1.91: -0.655
- 2.11: -0.565
- 2.41: -0.424
- 2.71: -0.310
- 3.21: -0.184
- 3.71: -0.113
- 4.71: -0.049
- 5.71: -0.024
- 7.71: -0.009